Isomers (calculated, gas phase, 298.15 K):

**C9H9ClN2O3 (±3 kJ/mol)**

isomer	ΔH relative to the lowest isomer listed (kJ/mol)
NC(=O)C[C@H](Cl)c1ccc([N+](=O)[O-])cc1	3.1
NC(=O)[C@H](Cl)Cc1ccc([N+](=O)[O-])cc1	0.0

**C10H8N2O (±1 kJ/mol)**

isomer	ΔH relative to the lowest isomer listed (kJ/mol)
O/N=C\c1nccc2ccccc12	1.1
O/N=C/c1nccc2ccccc12	0.0

**C10H11NO3 (±3 kJ/mol)**

isomer	ΔH relative to the lowest isomer listed (kJ/mol)
COc1cccc(C(=O)NCC=O)c1	142.1
COCNC(=O)c1cccc(C=O)c1	137.6
COC(=O)c1cccc(C(=O)CN)c1	100.0
COC(=O)CC(=O)c1cccc(N)c1	88.4
CC(=O)OCC(=O)c1cccc(N)c1	78.7
NCc1cccc(C(=O)CC(=O)O)c1	68.5
CC(=O)CNC(=O)c1cccc(O)c1	65.0
CC(=O)c1cccc(C(=O)NCO)c1	63.4
CNC(=O)c1cccc(OC(C)=O)c1	52.6
CNC(=O)c1cccc(C(=O)OC)c1	49.2
Cc1cccc(C(=O)NCC(=O)O)c1	3.7
CCNC(=O)c1cccc(C(=O)O)c1	0.0

**C9H13NO (±0.9 kJ/mol)**

isomer	ΔH relative to the lowest isomer listed (kJ/mol)
C#CC(=C)CO/C=C\N(C)C	1.0
C#CC(=C)CO/C=C/N(C)C	0.0

**C8H14O (±1.7 kJ/mol)**

isomer	ΔH relative to the lowest isomer listed (kJ/mol)
C[C@H](O)/C=C/C1CCC1	66.8
C/C=C/[C@H](C=O)C(C)C	1.1
CC(C)/C=C/[C@H](C)C=O	0.0

**C6H9NO3 (±0.8 kJ/mol)**

isomer	ΔH relative to the lowest isomer listed (kJ/mol)
NC(=O)C[C@H](C=O)[C@H]1CO1	0.9
NC(=O)C[C@H](C=O)[C@@H]1CO1	0.0